# Computed bond strengths (gas phase, 298.15 K, from a machine-learned potential, ±0.02 eV)

## CC(C)(C)c1cnccc1CO

| bond | radicals formed | bond dissociation enthalpy (eV) |
| --- | --- | --- |
| C-H | CC(C)(C)c1cnc[c]c1CO + [H] (hydrogen atom) | 4.864 |
| C-H | CC(C)(C)c1cn[c]cc1CO + [H] (hydrogen atom) | 4.663 |
| O-H | CC(C)(C)c1cnccc1C[O] + [H] (hydrogen atom) | 4.562 |
| C-H | CC(C)(C)c1[c]nccc1CO + [H] (hydrogen atom) | 4.534 |
| C-H | [CH2]C(C)(C)c1cnccc1CO + [H] (hydrogen atom) | 4.335 |
| C-C | C[C](C)C (tert-butyl radical) + OCc1[c]cncc1 | 4.064 |
| C-C | CC(C)(C)c1[c]ccnc1 + [CH2]O | 4.000 |
| C-H | CC(C)(C)c1cnccc1[CH]O + [H] (hydrogen atom) | 3.576 |
| C-O | [CH2]c1ccncc1C(C)(C)C + [OH] (hydroxyl radical) | 3.517 |
| C-C | [CH3] (methyl radical) + C[C](C)c1cnccc1CO | 3.241 |

## CC(C)(C)c1cnccc1Cc1ccccc1

| bond | radicals formed | bond dissociation enthalpy (eV) |
| --- | --- | --- |
| C-H | CC(C)(C)c1cnccc1Cc1cc[c]cc1 + [H] (hydrogen atom) | 4.899 |
| C-H | CC(C)(C)c1cnccc1Cc1c[c]ccc1 + [H] (hydrogen atom) | 4.878 |
| C-H | CC(C)(C)c1cnc[c]c1Cc1ccccc1 + [H] (hydrogen atom) | 4.877 |
| C-H | CC(C)(C)c1cnccc1Cc1[c]cccc1 + [H] (hydrogen atom) | 4.873 |
| C-H | CC(C)(C)c1cn[c]cc1Cc1ccccc1 + [H] (hydrogen atom) | 4.664 |
| C-H | CC(C)(C)c1[c]nccc1Cc1ccccc1 + [H] (hydrogen atom) | 4.530 |
| C-H | [CH2]C(C)(C)c1cnccc1Cc1ccccc1 + [H] (hydrogen atom) | 4.325 |
| C-C | C[C](C)C (tert-butyl radical) + [c]1cnccc1Cc1ccccc1 | 4.075 |
| C-C | [CH2]c1ccncc1C(C)(C)C + [c]1ccccc1 (phenyl radical) | 3.942 |
| C-C | CC(C)(C)c1[c]ccnc1 + [CH2]c1ccccc1 (benzyl radical) | 3.660 |
| C-H | CC(C)(C)c1cnccc1[CH]c1ccccc1 + [H] (hydrogen atom) | 3.617 |
| C-C | [CH3] (methyl radical) + C[C](C)c1cnccc1Cc1ccccc1 | 3.267 |

## CC(C)(C)c1cnccc1O

| bond | radicals formed | bond dissociation enthalpy (eV) |
| --- | --- | --- |
| C-H | CC(C)(C)c1cnc[c]c1O + [H] (hydrogen atom) | 4.904 |
| C-O | CC(C)(C)c1[c]ccnc1 + [OH] (hydroxyl radical) | 4.764 |
| C-H | CC(C)(C)c1cn[c]cc1O + [H] (hydrogen atom) | 4.659 |
| C-H | CC(C)(C)c1[c]nccc1O + [H] (hydrogen atom) | 4.585 |
| C-H | [CH2]C(C)(C)c1cnccc1O + [H] (hydrogen atom) | 4.429 |
| C-C | C[C](C)C (tert-butyl radical) + Oc1[c]cncc1 | 4.261 |
| O-H | CC(C)(C)c1cnccc1[O] + [H] (hydrogen atom) | 3.958 |
| C-C | [CH3] (methyl radical) + C[C](C)c1cnccc1O | 3.380 |

## CC(C)(C)c1cnccc1S(C)(=O)=O

| bond | radicals formed | bond dissociation enthalpy (eV) |
| --- | --- | --- |
| C-H | CC(C)(C)c1cnc[c]c1S(C)(=O)=O + [H] (hydrogen atom) | 4.851 |
| C-H | CC(C)(C)c1cn[c]cc1S(C)(=O)=O + [H] (hydrogen atom) | 4.693 |
| C-H | [CH2]S(=O)(=O)c1ccncc1C(C)(C)C + [H] (hydrogen atom) | 4.523 |
| C-H | CC(C)(C)c1[c]nccc1S(C)(=O)=O + [H] (hydrogen atom) | 4.518 |
| C-H | [CH2]C(C)(C)c1cnccc1S(C)(=O)=O + [H] (hydrogen atom) | 4.326 |
| C-C | C[C](C)C (tert-butyl radical) + CS(=O)(=O)c1[c]cncc1 | 4.009 |
| C-C | [CH3] (methyl radical) + C[C](C)c1cnccc1S(C)(=O)=O | 3.224 |
| C-S | CC(C)(C)c1[c]ccnc1 + C[S](=O)=O | 3.068 |
| C-S | CC(C)(C)c1cnccc1[S](=O)=O + [CH3] (methyl radical) | 3.004 |

## CC(C)(C)c1cnccc1[N+](=O)[O-]

| bond | radicals formed | bond dissociation enthalpy (eV) |
| --- | --- | --- |
| C-H | CC(C)(C)c1cnc[c]c1[N+](=O)[O-] + [H] (hydrogen atom) | 4.983 |
| C-H | CC(C)(C)c1cn[c]cc1[N+](=O)[O-] + [H] (hydrogen atom) | 4.700 |
| C-H | CC(C)(C)c1[c]nccc1[N+](=O)[O-] + [H] (hydrogen atom) | 4.562 |
| C-H | [CH2]C(C)(C)c1cnccc1[N+](=O)[O-] + [H] (hydrogen atom) | 4.413 |
| C-C | C[C](C)C (tert-butyl radical) + O=[N+]([O-])c1[c]cncc1 | 4.186 |
| C-C | [CH3] (methyl radical) + C[C](C)c1cnccc1[N+](=O)[O-] | 3.213 |
| C-N | CC(C)(C)c1[c]ccnc1 + O=[N+][O-] | 2.763 |

## CC(C)c1ccncc1Br

| bond | radicals formed | bond dissociation enthalpy (eV) |
| --- | --- | --- |
| C-H | CC(C)c1[c]cncc1Br + [H] (hydrogen atom) | 4.841 |
| C-H | CC(C)c1ccn[c]c1Br + [H] (hydrogen atom) | 4.692 |
| C-H | CC(C)c1c[c]ncc1Br + [H] (hydrogen atom) | 4.670 |
| C-C | C[CH]C (isopropyl radical) + Brc1[c]ccnc1 | 4.437 |
| C-H | [CH2]C(C)c1ccncc1Br + [H] (hydrogen atom) | 4.389 |
| C-H | C[C](C)c1ccncc1Br + [H] (hydrogen atom) | 3.939 |
| C-Br | CC(C)c1[c]cncc1 + [Br] (bromine atom) | 3.542 |
| C-C | [CH3] (methyl radical) + C[CH]c1ccncc1Br | 3.325 |

## CC(C)c1ccncc1C(=O)O

| bond | radicals formed | bond dissociation enthalpy (eV) |
| --- | --- | --- |
| C-H | CC(C)c1[c]cncc1C(=O)O + [H] (hydrogen atom) | 4.870 |
| O-H | CC(C)c1ccncc1C([O])=O + [H] (hydrogen atom) | 4.723 |
| C-H | CC(C)c1ccn[c]c1C(=O)O + [H] (hydrogen atom) | 4.673 |
| C-H | CC(C)c1c[c]ncc1C(=O)O + [H] (hydrogen atom) | 4.665 |
| C-O | CC(C)c1ccncc1[C]=O + [OH] (hydroxyl radical) | 4.661 |
| C-C | CC(C)c1[c]cncc1 + O=[C]O | 4.513 |
| C-H | [CH2]C(C)c1ccncc1C(=O)O + [H] (hydrogen atom) | 4.425 |
| C-C | C[CH]C (isopropyl radical) + O=C(O)c1[c]ccnc1 | 4.339 |
| C-H | C[C](C)c1ccncc1C(=O)O + [H] (hydrogen atom) | 3.873 |
| C-C | [CH3] (methyl radical) + C[CH]c1ccncc1C(=O)O | 3.313 |

## CC(C)c1ccncc1C=O

| bond | radicals formed | bond dissociation enthalpy (eV) |
| --- | --- | --- |
| C-H | CC(C)c1[c]cncc1C=O + [H] (hydrogen atom) | 4.873 |
| C-H | CC(C)c1c[c]ncc1C=O + [H] (hydrogen atom) | 4.665 |
| C-H | CC(C)c1ccn[c]c1C=O + [H] (hydrogen atom) | 4.641 |
| C-H | [CH2]C(C)c1ccncc1C=O + [H] (hydrogen atom) | 4.399 |
| C-C | C[CH]C (isopropyl radical) + O=Cc1[c]ccnc1 | 4.374 |
| C-C | CC(C)c1[c]cncc1 + [CH]=O (formyl radical) | 4.219 |
| C-H | CC(C)c1ccncc1[C]=O + [H] (hydrogen atom) | 3.898 |
| C-H | C[C](C)c1ccncc1C=O + [H] (hydrogen atom) | 3.873 |
| C-C | [CH3] (methyl radical) + C[CH]c1ccncc1C=O | 3.289 |